## Conformers, calculated (gas phase, atoms numbered as in the SMILES, hydrogens last, ±0.1 kcal/mol)

### C[C@H]1Oc2nnsc2[C@H]1N

conformer: shape | ΔE (kcal/mol)
1: C8-C9-N10-H16 -75° | 0.00
2: C8-C9-N10-H16 54° | 0.09
3: C8-C9-N10-H16 -173° | 3.20

### C[C@H]1Oc2nnsc2[C@@H]1N

1: C8-C9-N10-H16 71° | 0.00
2: C8-C9-N10-H16 179° | 2.15

### C[C@H]1S[C@H](C#N)C[C@@H]1Cc1ccc2scnc2c1[N+](=O)[O-]

1: C7-C8-C9-C10 63°; C8-C9-C10-C11 -112°; C17-C18-N19-O20 -117° | 0.00
2: C7-C8-C9-C10 -176°; C8-C9-C10-C11 114°; C17-C18-N19-O20 -64° | 0.98
3: C7-C8-C9-C10 67°; C8-C9-C10-C11 -89°; C17-C18-N19-O20 -70° | 1.13
4: C7-C8-C9-C10 65°; C8-C9-C10-C11 -100°; C17-C18-N19-O20 -109° | 1.18
5: C7-C8-C9-C10 66°; C8-C9-C10-C11 70°; C17-C18-N19-O20 -92° | 2.04

### C[C@H]1S[C@H]([C@H](O)c2ccc(NN)[nH]2)CC[C@H]1NC(=O)c1ncc[nH]1

1: S3-C4-C5-O6 -65°; C4-C5-O6-H31 175°; C4-C5-C7-C8 -95°; C9-C10-N11-N12 -148°; C10-N11-N12-H35 -154°; C1 on C2 equatorial; C5 on C4 axial; N17 on C16 axial | 0.00
2: S3-C4-C5-O6 -58°; C4-C5-O6-H31 57°; C4-C5-C7-C8 -69°; C9-C10-N11-N12 -84°; C10-N11-N12-H35 -88° | 0.95
3: S3-C4-C5-O6 -174°; C4-C5-O6-H31 -85°; C4-C5-C7-C8 16°; C9-C10-N11-N12 12°; C10-N11-N12-H35 -82°; C1 on C2 axial; C5 on C4 equatorial; N17 on C16 equatorial | 2.37
4: S3-C4-C5-O6 176°; C4-C5-O6-H31 -175°; C4-C5-C7-C8 -116°; C9-C10-N11-N12 12°; C10-N11-N12-H35 -82°; C1 on C2 axial; C5 on C4 equatorial; N17 on C16 equatorial | 3.32
5: S3-C4-C5-O6 -171°; C4-C5-O6-H31 -84°; C4-C5-C7-C8 18°; C9-C10-N11-N12 87°; C10-N11-N12-H35 -28° | 4.20

### C[C@H]1S[C@H]([C@@H](O)c2ccc(NN)[nH]2)CC[C@H]1NC(=O)c1ncc[nH]1

1: S3-C4-C5-O6 -66°; C4-C5-O6-H31 65°; C4-C5-C7-C8 -146°; C9-C10-N11-N12 103°; C10-N11-N12-H35 -32°; hydrogen bond N13-H···N21 2.16 Å | 0.00
2: S3-C4-C5-O6 162°; C4-C5-O6-H31 168°; C4-C5-C7-C8 -103°; C9-C10-N11-N12 151°; C10-N11-N12-H35 -86°; C1 on C2 axial; C5 on C4 equatorial; N17 on C16 equatorial | 2.51
3: S3-C4-C5-O6 53°; C4-C5-O6-H31 -52°; C4-C5-C7-C8 91°; C9-C10-N11-N12 -92°; C10-N11-N12-H35 28° | 2.52
4: S3-C4-C5-O6 -55°; C4-C5-O6-H31 58°; C4-C5-C7-C8 21°; C9-C10-N11-N12 89°; C10-N11-N12-H35 88° | 2.54
5: S3-C4-C5-O6 61°; C4-C5-O6-H31 -43°; C4-C5-C7-C8 99°; C9-C10-N11-N12 -125°; C10-N11-N12-H35 -95° | 3.19

### C[C@H]1S[C@H](C[C@H](O)F)CN1/C=N/O

1: S3-C4-C5-C6 62°; C4-C5-C6-O7 176°; C5-C6-O7-H22 172°; C9-N10-C11-N12 -6°; C11-N12-O13-H26 -178° | 0.00
2: S3-C4-C5-C6 66°; C4-C5-C6-O7 178°; C5-C6-O7-H22 174°; C9-N10-C11-N12 -154°; C11-N12-O13-H26 -179° | 0.27
3: S3-C4-C5-C6 173°; C4-C5-C6-O7 63°; C5-C6-O7-H22 173°; C9-N10-C11-N12 -155°; C11-N12-O13-H26 -180° | 0.65
4: S3-C4-C5-C6 167°; C4-C5-C6-O7 59°; C5-C6-O7-H22 174°; C9-N10-C11-N12 10°; C11-N12-O13-H26 179° | 1.26